## Computed reaction enthalpies from bond strengths (isolated molecules, 298.15 K, bond dissociation enthalpies in kcal/mol, ±0.6 kcal/mol)

COC(=O)c1nc(OC)cs1 + ClCl -> Cl + COC(=O)c1nc(OC)c(Cl)s1: ΔH -23.7 kcal/mol
  broken: H-C in COC(=O)c1nc(OC)cs1 120.0, Cl-Cl in ClCl 57.8
  formed: H-Cl in Cl 103.0, C-Cl in COC(=O)c1nc(OC)c(Cl)s1 98.5